# Computed electron affinities of radicals (isolated molecules, 298.15 K, ±0.5 kcal/mol)

{"radical": "[CH2]C(=O)Oc1cccc(C)c1OC", "anion": "[CH2-]C(=O)Oc1cccc(C)c1OC", "electron_affinity_kcal_per_mol": 51.0}
{"radical": "[C]#CC1COC(C(C)(C)C)C1", "anion": "[C-]#CC1COC(C(C)(C)C)C1", "electron_affinity_kcal_per_mol": 71.8}
{"radical": "COC(=O)[CH]C(=O)NCO", "anion": "COC(=O)[CH-]C(=O)NCO", "electron_affinity_kcal_per_mol": 67.2}
{"radical": "COC(=O)CC(=O)[N]CO", "anion": "COC(=O)CC(=O)[N-]CO", "electron_affinity_kcal_per_mol": 75.9}
{"radical": "COC(=O)CC(=O)NC[O]", "anion": "COC(=O)CC(=O)NC[O-]", "electron_affinity_kcal_per_mol": 61.4}
{"radical": "N#C[C]1CCCCC1C(=O)O", "anion": "N#C[C-]1CCCCC1C(=O)O", "electron_affinity_kcal_per_mol": 42.2}
{"radical": "N#CC1CCCC[C]1C(=O)O", "anion": "N#CC1CCCC[C-]1C(=O)O", "electron_affinity_kcal_per_mol": 50.3}
{"radical": "N#CC1CCCCC1C([O])=O", "anion": "N#CC1CCCCC1C(=O)[O-]", "electron_affinity_kcal_per_mol": 91.3}